# Reaction energies, calculated (isolated molecules, 298.15 K, ±0.9 kcal/mol)

reaction: type | heat of reaction (kcal/mol) | Gibbs energy of reaction (kcal/mol)
Cc1cccc(S(=O)(=O)NCBr)c1 + O[N+](=O)[O-] -> Cc1cc(S(=O)(=O)NCBr)ccc1[N+](=O)[O-] + O: nitration of the aromatic ring with nitric acid | -26.5 | -24.2
Cc1cccc(S(=O)(=O)NCC#N)c1 + ClCl -> Cc1cc(S(=O)(=O)NCC#N)ccc1Cl + Cl: chlorination of the aromatic ring | -29.4 | -28.1